## Conformers of CN1COC[C@@]23CCC[C@H]2CS[C@]13[Si](C)(C)C, calculated (isolated molecules, atoms numbered as in the SMILES, hydrogens last, ±0.1 kcal/mol)

conformer: shape | energy above the lowest (kcal/mol)
- 1: S12-C13-Si14-C15 62° | 0.00
- 2: S12-C13-Si14-C15 -169° | 2.53